# Electron affinities of radicals, calculated (isolated molecules, 298.15 K, ±2 kJ/mol)

{"radical": "COC=CCO[O]", "anion": "COC=CCO[O-]", "electron_affinity_kj_per_mol": 128}
{"radical": "C#CCC(C)=N[O]", "anion": "C#CCC(C)=N[O-]", "electron_affinity_kj_per_mol": 164}
{"radical": "COC(=O)C(C)(C)[CH]C(N)=O", "anion": "COC(=O)C(C)(C)[CH-]C(N)=O", "electron_affinity_kj_per_mol": 170}
{"radical": "[CH2]C(=O)C1CN(C2CC2)CCO1", "anion": "[CH2-]C(=O)C1CN(C2CC2)CCO1", "electron_affinity_kj_per_mol": 187}
{"radical": "O=C[CH]CCCCBr", "anion": "O=C[CH-]CCCCBr", "electron_affinity_kj_per_mol": 195}
{"radical": "[CH2]C(=O)c1ccc(O)cc1", "anion": "[CH2-]C(=O)c1ccc(O)cc1", "electron_affinity_kj_per_mol": 195}
{"radical": "[CH2]C(=O)OC1CCCC(C(F)(F)F)O1", "anion": "[CH2-]C(=O)OC1CCCC(C(F)(F)F)O1", "electron_affinity_kj_per_mol": 214}
{"radical": "N#C[C]1SC1C=NO", "anion": "N#C[C-]1SC1C=NO", "electron_affinity_kj_per_mol": 225}
{"radical": "COC1=CC(C(C)(C)C)=N[N]1", "anion": "COc1cc(C(C)(C)C)n[n-]1", "electron_affinity_kj_per_mol": 239}
{"radical": "CC(=O)c1ccc([O])cc1", "anion": "CC(=O)c1ccc([O-])cc1", "electron_affinity_kj_per_mol": 280}
{"radical": "O=C(O)[CH]C(=S)CCc1ccccc1", "anion": "O=C(O)[CH-]C(=S)CCc1ccccc1", "electron_affinity_kj_per_mol": 289}
{"radical": "C[N]c1cnnc(OCN)n1", "anion": "C[N-]c1cnnc(OCN)n1", "electron_affinity_kj_per_mol": 297}
{"radical": "COC(=O)C(C)(C)CC([NH])=O", "anion": "COC(=O)C(C)(C)CC([NH-])=O", "electron_affinity_kj_per_mol": 298}
{"radical": "[C]#CCC(C)=NO", "anion": "[C-]#CCC(C)=NO", "electron_affinity_kj_per_mol": 301}
{"radical": "[O]C(=O)CC(=S)CCc1ccccc1", "anion": "O=C([O-])CC(=S)CCc1ccccc1", "electron_affinity_kj_per_mol": 389}